Bond dissociation enthalpy by substituent (calculated, gas phase, 298.15 K, ±2 kJ/mol):

| substituent | molecule | product | bond dissociation enthalpy (kJ/mol) |
| --- | --- | --- | --- |
| phenoxy | C=CC(OC(C)=N)Oc1ccccc1 | C=CC(O[C]=N)Oc1ccccc1 + [CH3] | 398.3 |
| carboxymethyl | C=CC(CC(=O)O)OC(C)=N | C=CC(CC(=O)O)O[C]=N + [CH3] | 394.8 |
| silyl | C=CC([SiH3])OC(C)=N | C=CC([SiH3])O[C]=N + [CH3] | 402.1 |
| cyclopropyl | C=CC(OC(C)=N)C1CC1 | C=CC(O[C]=N)C1CC1 + [CH3] | 395.7 |
| phenyl | C=CC(OC(C)=N)c1ccccc1 | C=CC(O[C]=N)c1ccccc1 + [CH3] | 396.9 |